**Computed reaction enthalpies from bond strengths (isolated molecules, 298.15 K, bond dissociation enthalpies in kcal/mol, machine-learned potential, ±0.6 kcal/mol)**

O=C(O)CS(=O)(=O)NCC(F)(F)F + ClCl → O=C(O)Cl + O=S(=O)(CCl)NCC(F)(F)F; broken C-C in O=C(O)CS(=O)(=O)NCC(F)(F)F 92.1, Cl-Cl in ClCl 57.8; formed C-Cl in O=C(O)Cl 84.1, C-Cl in O=S(=O)(CCl)NCC(F)(F)F 81.8; ΔH 149.9 - 165.9 = -16.0 kcal/mol

C#CCSSCCOC + O → C#CO + COCCSSC; broken C-C in C#CCSSCCOC 117.9, O-H in O 118.6; formed C-O in C#CO 122.4, C-H in COCCSSC 95.3; ΔH 236.5 - 217.7 = 18.8 kcal/mol